Calculated conformers (gas phase, atoms numbered as in the SMILES, hydrogens last, ±0.1 kcal/mol)

N#Cc1ccc([C@H]2C[N@]2Oc2ccccc2)cc1:

conformer	shape	ΔE (kcal/mol)
1	C5-C6-C7-C8 -44°; C8-N9-O10-C11 -159°; N9-O10-C11-C12 -176°	0.00
2	C5-C6-C7-C8 -53°; C8-N9-O10-C11 98°; N9-O10-C11-C12 -180°	0.96
3	C5-C6-C7-C8 -45°; C8-N9-O10-C11 146°; N9-O10-C11-C12 179°	1.45
4	C5-C6-C7-C8 -102°; C8-N9-O10-C11 174°; N9-O10-C11-C12 -12°	2.14

N#Cc1ccc([C@H]2C[N@@]2Oc2ccccc2)cc1:

conformer	shape	ΔE (kcal/mol)
1	C5-C6-C7-C8 175°; C8-N9-O10-C11 158°; N9-O10-C11-C12 -179°	0.00
2	C5-C6-C7-C8 177°; C8-N9-O10-C11 156°; N9-O10-C11-C12 -176°	0.01
3	C5-C6-C7-C8 -161°; C8-N9-O10-C11 158°; N9-O10-C11-C12 -170°	0.19

CO[C@H]1C[C@H](OC)C(=O)O1:

conformer	shape	ΔE (kcal/mol)
1	C1-O2-C3-C4 180°; C4-C5-O6-C7 167°	0.00
2	C1-O2-C3-C4 176°; C4-C5-O6-C7 177°	0.88
3	C1-O2-C3-C4 180°; C4-C5-O6-C7 76°	1.96
4	C1-O2-C3-C4 180°; C4-C5-O6-C7 -64°	1.98
5	C1-O2-C3-C4 176°; C4-C5-O6-C7 84°	3.36

O=C(CCCl)[C@H](O)CCl:

conformer	shape	ΔE (kcal/mol)
1	O1-C2-C3-C4 -27°; C2-C3-C4-Cl5 -72°; O1-C2-C6-O7 -3°; C2-C6-O7-H15 1°; C2-C6-C8-Cl9 53°; hydrogen bond O7-H···O1 2.00 Å	0.00
2	O1-C2-C3-C4 -4°; C2-C3-C4-Cl5 -179°; O1-C2-C6-O7 -3°; C2-C6-O7-H15 -1°; C2-C6-C8-Cl9 52°; hydrogen bond O7-H···O1 2.00 Å	0.08
3	O1-C2-C3-C4 1°; C2-C3-C4-Cl5 -179°; O1-C2-C6-O7 -177°; C2-C6-O7-H15 -82°; C2-C6-C8-Cl9 69°	0.96
4	O1-C2-C3-C4 5°; C2-C3-C4-Cl5 -179°; O1-C2-C6-O7 24°; C2-C6-O7-H15 -21°; C2-C6-C8-Cl9 -71°; hydrogen bond O7-H···O1 2.03 Å	1.13
5	O1-C2-C3-C4 -26°; C2-C3-C4-Cl5 -71°; O1-C2-C6-O7 -164°; C2-C6-O7-H15 -172°; C2-C6-C8-Cl9 180°	1.20

Cc1ccc([C@H]2C[C@H]2/C=C/[C@H]2CO2)cc1:

conformer	shape	ΔE (kcal/mol)
1	C4-C5-C6-C7 -142°; C7-C8-C9-C10 -147°; C9-C10-C11-C12 153°	0.00
2	C4-C5-C6-C7 26°; C7-C8-C9-C10 -145°; C9-C10-C11-C12 154°	0.07
3	C4-C5-C6-C7 -142°; C7-C8-C9-C10 -147°; C9-C10-C11-C12 -71°	0.99
4	C4-C5-C6-C7 -149°; C7-C8-C9-C10 -14°; C9-C10-C11-C12 -70°	1.13
5	C4-C5-C6-C7 -148°; C7-C8-C9-C10 -11°; C9-C10-C11-C12 -71°	1.14

Cc1ccc([C@H]2C[C@H]2/C=C\[C@H]2CO2)cc1:

conformer	shape	ΔE (kcal/mol)
1	C4-C5-C6-C7 -146°; C7-C8-C9-C10 -146°; C9-C10-C11-C12 154°	0.00
2	C4-C5-C6-C7 39°; C7-C8-C9-C10 -145°; C9-C10-C11-C12 152°	0.01
3	C4-C5-C6-C7 33°; C7-C8-C9-C10 -147°; C9-C10-C11-C12 -93°	1.21
4	C4-C5-C6-C7 -146°; C7-C8-C9-C10 -149°; C9-C10-C11-C12 -91°	1.26
5	C4-C5-C6-C7 -150°; C7-C8-C9-C10 -150°; C9-C10-C11-C12 -93°	1.27